Computed bond strengths (gas phase, 298.15 K, some bonds left out, from a machine-learned potential, ±2 kJ/mol)

**NCC1(N)CSC(Br)S1**

| bond | radicals formed | bond dissociation enthalpy (kJ/mol) |
| --- | --- | --- |
| C-N | [NH2] + [CH2]C1(N)CSC(Br)S1 | 363.5 |
| C-C | [CH2]N + N[C]1CSC(Br)S1 | 320.7 |
| C-N | NC[C]1CSC(Br)S1 + [NH2] | 350.7 |
| C-Br | NCC1(N)CS[CH]S1 + [Br] | 235.3 |
| N-H | [NH]CC1(N)CSC(Br)S1 + [H] | 422.7 |
| C-H | N[CH]C1(N)CSC(Br)S1 + [H] | 377.2 |
| N-H | [NH]C1(CN)CSC(Br)S1 + [H] | 423.4 |
| C-H | NCC1(N)[CH]SC(Br)S1 + [H] | 385.3 |
| C-H | NCC1(N)CS[C](Br)S1 + [H] | 368.0 |

**NCc1cccc(CCl)c1**

| bond | radicals formed | bond dissociation enthalpy (kJ/mol) |
| --- | --- | --- |
| C-N | [NH2] + [CH2]c1cccc(CCl)c1 | 306.7 |
| C-C | [CH2]N + ClCc1c[c]ccc1 | 399.7 |
| C-C | NCc1c[c]ccc1 + [CH2]Cl | 421.7 |
| C-Cl | [CH2]c1cccc(CN)c1 + [Cl] | 300.0 |
| N-H | [NH]Cc1cccc(CCl)c1 + [H] | 418.6 |
| C-H | N[CH]c1cccc(CCl)c1 + [H] | 335.1 |
| C-H | NCc1[c]ccc(CCl)c1 + [H] | 471.8 |
| C-H | NCc1c[c]cc(CCl)c1 + [H] | 471.3 |
| C-H | NCc1cc[c]c(CCl)c1 + [H] | 474.1 |
| C-H | NCc1cccc([CH]Cl)c1 + [H] | 361.3 |
| C-H | NCc1[c]c(CCl)ccc1 + [H] | 473.1 |

**CCOc1cnc(Cl)nc1F**

| bond | radicals formed | bond dissociation enthalpy (kJ/mol) |
| --- | --- | --- |
| C-C | [CH3] + [CH2]Oc1cnc(Cl)nc1F | 378.7 |
| C-O | [CH2]C + [O]c1cnc(Cl)nc1F | 287.7 |
| C-O | CC[O] + Fc1[c]cnc(Cl)n1 | 430.4 |
| C-Cl | CCOc1cn[c]nc1F + [Cl] | 393.1 |
| C-F | CCOc1[c]nc(Cl)nc1 + [F] | 512.7 |
| C-H | [CH2]COc1cnc(Cl)nc1F + [H] | 431.7 |
| C-H | C[CH]Oc1cnc(Cl)nc1F + [H] | 406.5 |
| C-H | CCOc1[c]nc(Cl)nc1F + [H] | 450.8 |

**OCc1ccc(Br)nn1**

| bond | radicals formed | bond dissociation enthalpy (kJ/mol) |
| --- | --- | --- |
| C-O | [OH] + [CH2]c1ccc(Br)nn1 | 353.1 |
| C-C | [CH2]O + Brc1cc[c]nn1 | 415.6 |
| C-Br | OCc1cc[c]nn1 + [Br] | 325.2 |
| O-H | [O]Cc1ccc(Br)nn1 + [H] | 444.3 |
| C-H | O[CH]c1ccc(Br)nn1 + [H] | 332.8 |
| C-H | OCc1[c]cc(Br)nn1 + [H] | 467.6 |
| C-H | OCc1c[c]c(Br)nn1 + [H] | 473.5 |

**Nc1nccc(CCO)n1**

| bond | radicals formed | bond dissociation enthalpy (kJ/mol) |
| --- | --- | --- |
| C-N | [NH2] + OCCc1ccn[c]n1 | 466.4 |
| C-C | Nc1n[c]ccn1 + [CH2]CO | 426.7 |
| C-C | [CH2]c1ccnc(N)n1 + [CH2]O | 332.7 |
| C-O | [CH2]Cc1ccnc(N)n1 + [OH] | 405.9 |
| N-H | [NH]c1nccc(CCO)n1 + [H] | 433.7 |
| C-H | Nc1n[c]cc(CCO)n1 + [H] | 446.3 |
| C-H | Nc1nc[c]c(CCO)n1 + [H] | 484.8 |
| C-H | Nc1nccc([CH]CO)n1 + [H] | 379.1 |
| C-H | Nc1nccc(C[CH]O)n1 + [H] | 392.6 |
| O-H | Nc1nccc(CC[O])n1 + [H] | 448.8 |

**CC(=O)C(c1nnno1)C1CC([Si](C)(C)CS)CCO1**

| bond | radicals formed | bond dissociation enthalpy (kJ/mol) |
| --- | --- | --- |
| C-C | [CH3] + C[Si](C)(CS)C1CCOC(C([C]=O)c2nnno2)C1 | 367.2 |
| C-C | C[C]=O + C[Si](C)(CS)C1CCOC([CH]c2nnno2)C1 | 301.3 |
| C-C | CC(=O)[CH]c1nnno1 + C[Si](C)(CS)C1C[CH]OCC1 | 326.2 |
| C-Si | CC(=O)C(c1nnno1)C1C[CH]CCO1 + C[Si](C)CS | 364.3 |
| C-Si | CC(=O)C(c1nnno1)C1CC([Si](C)CS)CCO1 + [CH3] | 389.1 |
| C-Si | CC(=O)C(c1nnno1)C1CC([Si](C)C)CCO1 + [CH2]S | 358.1 |
| C-S | [CH2][Si](C)(C)C1CCOC(C(C(C)=O)c2nnno2)C1 + [SH] | 303.8 |
| C-H | [CH2]C(=O)C(c1nnno1)C1CC([Si](C)(C)CS)CCO1 + [H] | 402.4 |
| C-H | CC(=O)[C](c1nnno1)C1CC([Si](C)(C)CS)CCO1 + [H] | 375.1 |
| C-H | CC(=O)C([C]1CC([Si](C)(C)CS)CCO1)c1nnno1 + [H] | 398.2 |
| C-H | CC(=O)C(c1nnno1)C1[CH]C([Si](C)(C)CS)CCO1 + [H] | 414.4 |
| C-H | CC(=O)C(c1nnno1)C1C[C]([Si](C)(C)CS)CCO1 + [H] | 396.3 |
| C-H | [CH2][Si](C)(CS)C1CCOC(C(C(C)=O)c2nnno2)C1 + [H] | 423.0 |
| C-H | CC(=O)C(c1nnno1)C1CC([Si](C)(C)[CH]S)CCO1 + [H] | 376.4 |
| S-H | CC(=O)C(c1nnno1)C1CC([Si](C)(C)C[S])CCO1 + [H] | 349.0 |
| C-H | CC(=O)C(c1nnno1)C1CC([Si](C)(C)CS)C[CH]O1 + [H] | 407.7 |

**COCC1CCC1=O**

| bond | radicals formed | bond dissociation enthalpy (kJ/mol) |
| --- | --- | --- |
| C-O | [CH3] + [O]CC1CCC1=O | 352.9 |
| C-O | C[O] + [CH2]C1CCC1=O | 356.7 |
| C-C | [CH2]OC + O=C1[CH]CC1 | 337.8 |
| C-H | [CH2]OCC1CCC1=O + [H] | 404.3 |
| C-H | CO[CH]C1CCC1=O + [H] | 395.8 |
| C-H | COC[C]1CCC1=O + [H] | 384.7 |
| C-H | COCC1[CH]CC1=O + [H] | 424.9 |
| C-H | COCC1C[CH]C1=O + [H] | 392.1 |

**CSC(O)CC(=O)CCc1ccccc1**

| bond | radicals formed | bond dissociation enthalpy (kJ/mol) |
| --- | --- | --- |
| C-S | [CH3] + O=C(CCc1ccccc1)CC(O)[S] | 310.0 |
| C-S | C[S] + O=C(C[CH]O)CCc1ccccc1 | 291.1 |
| C-O | CS[CH]CC(=O)CCc1ccccc1 + [OH] | 375.5 |
| C-C | CS[CH]O + [CH2]C(=O)CCc1ccccc1 | 334.2 |
| C-C | [CH2]C(O)SC + O=[C]CCc1ccccc1 | 354.5 |
| C-C | CSC(O)C[C]=O + [CH2]Cc1ccccc1 | 361.3 |
| C-C | [CH2]C(=O)CC(O)SC + [CH2]c1ccccc1 | 302.3 |
| C-C | [CH2]CC(=O)CC(O)SC + [c]1ccccc1 | 430.2 |
| C-H | [CH2]SC(O)CC(=O)CCc1ccccc1 + [H] | 396.8 |
| C-H | CS[C](O)CC(=O)CCc1ccccc1 + [H] | 378.0 |
| O-H | CSC([O])CC(=O)CCc1ccccc1 + [H] | 437.3 |
| C-H | CSC(O)[CH]C(=O)CCc1ccccc1 + [H] | 385.0 |
| C-H | CSC(O)CC(=O)[CH]Cc1ccccc1 + [H] | 381.0 |
| C-H | CSC(O)CC(=O)C[CH]c1ccccc1 + [H] | 372.2 |
| C-H | CSC(O)CC(=O)CCc1[c]cccc1 + [H] | 470.5 |
| C-H | CSC(O)CC(=O)CCc1c[c]ccc1 + [H] | 471.4 |
| C-H | CSC(O)CC(=O)CCc1cc[c]cc1 + [H] | 472.0 |